Conformers, computed (isolated molecules, atoms numbered as in the SMILES, hydrogens last, machine-learned potential, ±0.004 eV):

CS(=O)(=O)[C@@H]1CC[C@H](/C=C/N)C1

conformer	shape	ΔE (eV)
1	C1-S2-C5-C6 177°; C7-C8-C9-C10 124°; C9-C10-N11-H24 147°	0.000
2	C1-S2-C5-C6 179°; C7-C8-C9-C10 121°; C9-C10-N11-H24 -147°	0.004
3	C1-S2-C5-C6 -68°; C7-C8-C9-C10 121°; C9-C10-N11-H24 -18°	0.013
4	C1-S2-C5-C6 -69°; C7-C8-C9-C10 124°; C9-C10-N11-H24 147°	0.016

CS(=O)(=O)[C@@H]1CC[C@H](/C=C\N)C1

conformer	shape	ΔE (eV)
1	C1-S2-C5-C6 178°; C7-C8-C9-C10 126°; C9-C10-N11-H24 -22°	0.000
2	C1-S2-C5-C6 178°; C7-C8-C9-C10 122°; C9-C10-N11-H24 21°	0.006
3	C1-S2-C5-C6 -68°; C7-C8-C9-C10 125°; C9-C10-N11-H24 153°	0.017
4	C1-S2-C5-C6 56°; C7-C8-C9-C10 124°; C9-C10-N11-H24 153°	0.056
5	C1-S2-C5-C6 58°; C7-C8-C9-C10 139°; C9-C10-N11-H24 155°	0.059

CS(=O)(=O)[C@@H]1CC[C@@H](/C=C/c2ncn[nH]2)[C@@H]2CCCC[C@@H]2CS1

conformer	shape	ΔE (eV)
1	C1-S2-C5-C6 77°; C7-C8-C9-C10 -114°; C9-C10-C11-N12 179°; C8 on C16 axial; C22 on C21 equatorial	0.000
2	C1-S2-C5-C6 -172°; C7-C8-C9-C10 -7°; C9-C10-C11-N12 -4°; C8 on C16 axial; C22 on C21 equatorial	0.009
3	C1-S2-C5-C6 -165°; C7-C8-C9-C10 -104°; C9-C10-C11-N12 178°	0.040
4	C1-S2-C5-C6 74°; C7-C8-C9-C10 -119°; C9-C10-C11-N12 -1°	0.046
5	C1-S2-C5-C6 -171°; C7-C8-C9-C10 20°; C9-C10-C11-N12 -172°; C8 on C16 axial; C22 on C21 equatorial	0.054

CS(=O)(=O)[C@@H]1CC[C@@H](/C=C/c2ncn[nH]2)[C@H]2CCCC[C@@H]2CS1

conformer	shape	ΔE (eV)
1	C1-S2-C5-C6 -159°; C7-C8-C9-C10 -114°; C9-C10-C11-N12 1°; C8 on C16 equatorial; C22 on C21 equatorial	0.000
2	C1-S2-C5-C6 74°; C7-C8-C9-C10 -129°; C9-C10-C11-N12 1°; C8 on C16 equatorial; C22 on C21 equatorial	0.126
3	C1-S2-C5-C6 -176°; C7-C8-C9-C10 -113°; C9-C10-C11-N12 1°	0.186
4	C1-S2-C5-C6 74°; C7-C8-C9-C10 -6°; C9-C10-C11-N12 -173°; C8 on C16 equatorial; C22 on C21 equatorial	0.193

CS(=O)(=O)[C@@H]1CC[C@@H](/C=C/c2ncn[nH]2)[C@H]2CCCC[C@H]2CS1

conformer	shape	ΔE (eV)
1	C1-S2-C5-C6 -175°; C7-C8-C9-C10 -117°; C9-C10-C11-N12 2°; C8 on C16 equatorial; C22 on C21 axial	0.000
2	C1-S2-C5-C6 76°; C7-C8-C9-C10 -119°; C9-C10-C11-N12 -3°; C8 on C16 equatorial; C22 on C21 axial	0.029
3	C1-S2-C5-C6 -175°; C7-C8-C9-C10 124°; C9-C10-C11-N12 -2°; C8 on C16 equatorial; C22 on C21 axial	0.048
4	C1-S2-C5-C6 77°; C7-C8-C9-C10 23°; C9-C10-C11-N12 -1°; C8 on C16 equatorial; C22 on C21 axial	0.075
5	C1-S2-C5-C6 -174°; C7-C8-C9-C10 -117°; C9-C10-C11-N12 0°	0.094

CS(=O)(=O)[C@@H]1CC[C@@H](/C=C\c2ncn[nH]2)[C@@H]2CCCC[C@H]2CS1

conformer	shape	ΔE (eV)
1	C1-S2-C5-C6 -43°; C7-C8-C9-C10 -89°; C9-C10-C11-N12 12°; C8 on C16 equatorial; C22 on C21 equatorial	0.000
2	C1-S2-C5-C6 -165°; C7-C8-C9-C10 -153°; C9-C10-C11-N12 -1°; C8 on C16 equatorial; C22 on C21 equatorial	0.117
3	C1-S2-C5-C6 -172°; C7-C8-C9-C10 -123°; C9-C10-C11-N12 160°	0.120
4	C1-S2-C5-C6 67°; C7-C8-C9-C10 -85°; C9-C10-C11-N12 10°; C8 on C16 equatorial; C22 on C21 equatorial	0.173
5	C1-S2-C5-C6 179°; C7-C8-C9-C10 -113°; C9-C10-C11-N12 -6°; C8 on C16 equatorial; C22 on C21 equatorial	0.180